Calculated reaction enthalpies from bond strengths (isolated molecules, 298.15 K, bond dissociation enthalpies in kcal/mol, ±0.6 kcal/mol)

CC(=O)Nc1cccc(CCO)c1 + hydrogen chloride, Cl -> acetyl chloride, CC(=O)Cl + Nc1cccc(CCO)c1; broken C-N in CC(=O)Nc1cccc(CCO)c1 83.3, Cl-H in hydrogen chloride, Cl 103.0; formed C-Cl in acetyl chloride, CC(=O)Cl 84.2, N-H in Nc1cccc(CCO)c1 91.3; ΔH 186.3 - 175.5 = 10.8 kcal/mol

CON1CC(C(C)=O)CC1=O + chlorine, ClCl -> acetyl chloride, CC(=O)Cl + CON1CC(Cl)CC1=O; broken C-C in CON1CC(C(C)=O)CC1=O 81.2, Cl-Cl in chlorine, ClCl 57.8; formed C-Cl in acetyl chloride, CC(=O)Cl 84.2, C-Cl in CON1CC(Cl)CC1=O 82.3; ΔH 139.0 - 166.5 = -27.5 kcal/mol